Torsional energies of C[Si](C)(C)c1cccc2ccccc12 (calculated, gas phase, the rest relaxed at each angle, atoms numbered as in the SMILES, hydrogens last, from a machine-learned potential, ±0.004 eV)

C1-Si2-C5-C6 angle (degrees): energy (eV)
- 0: 0.000
- 30: 0.069
- 60: 0.106
- 90: 0.065
- 120: 0.000
- 150: 0.073
- 180: 0.107
- 210: 0.073
- 240: 0.000
- 270: 0.065
- 300: 0.106
- 330: 0.069